**Bond dissociation enthalpy by substituent, computed (isolated molecules, 298.15 K, from a machine-learned potential, ±2 kJ/mol)**

substituent: molecule; product; bond dissociation enthalpy (kJ/mol)
tert-butyl: CC(=O)Nc1cscc1C(C)(C)C; CC(=O)Nc1cs[c]c1C(C)(C)C + [H]; 488
ethyl: CCc1cscc1NC(C)=O; CCc1[c]scc1NC(C)=O + [H]; 492
amino: CC(=O)Nc1cscc1N; CC(=O)Nc1cs[c]c1N + [H]; 495
methoxy: COc1cscc1NC(C)=O; COc1[c]scc1NC(C)=O + [H]; 497
bromo: CC(=O)Nc1cscc1Br; CC(=O)Nc1cs[c]c1Br + [H]; 499

ethyl: CCC(Cc1cccs1)(OC)OC; CCC([CH]c1cccs1)(OC)OC + [H]; 360
methylsulfonyl: COC(Cc1cccs1)(OC)S(C)(=O)=O; COC([CH]c1cccs1)(OC)S(C)(=O)=O + [H]; 363
H: COC(Cc1cccs1)OC; COC([CH]c1cccs1)OC + [H]; 369
hydroxy: COC(O)(Cc1cccs1)OC; COC(O)([CH]c1cccs1)OC + [H]; 370
cyanomethyl: COC(CC#N)(Cc1cccs1)OC; COC([CH]c1cccs1)(CC#N)OC + [H]; 371

propynyl: CC#CC(CCN)(OC)OC; CC#C[C](CCN)OC + C[O]; 315
2-furyl: COC(CCN)(OC)c1ccco1; C[O] + CO[C](CCN)c1ccco1; 317
H: COC(CCN)OC; C[O] + CO[CH]CCN; 370
bromo: COC(Br)(CCN)OC; C[O] + CO[C](Br)CCN; 375
amino: COC(N)(CCN)OC; C[O] + CO[C](N)CCN; 380